Geometry (calculated, gas phase, Å, at the energy minimum)

43
C15H22N2O3S
C 2.3907 -0.7476 3.0317
H 0.5481 0.7154 -2.9725
H -2.6881 3.7154 -4.0020
H 2.2476 -0.9916 -1.7995
C 2.3618 -1.4800 0.7198
H -2.1484 0.1414 -3.1284
S -3.6478 0.6574 -1.3714
H -2.6932 -1.1557 1.1070
N 2.7746 1.3179 3.9217
C -0.8694 0.3100 -1.3864
C 2.5716 0.6433 2.8139
H 2.6173 -1.6356 6.0822
H 0.1155 -0.9760 -2.7847
H 0.1678 -2.4708 -0.7392
C -2.6693 2.6341 -3.9111
C 2.5091 -0.8373 4.3818
H -0.5840 1.1577 -0.7578
H 2.5500 -2.6404 2.4164
O -1.2213 3.0164 -2.0564
C -2.9996 0.8330 0.3091
H -2.1733 2.2053 -4.7841
C -1.2746 -0.8656 -0.4878
O 2.7396 0.3540 4.9407
C -2.0377 0.7788 -2.2473
H 2.5290 -2.4268 0.2028
C -1.9023 2.2315 -2.6805
H -0.2421 -2.1379 0.9364
H 0.9195 0.0886 0.6884
C 0.3430 -0.0597 -2.2321
O 2.4412 -1.9117 5.1779
H -3.8710 0.9012 0.9576
C -0.0465 -1.6666 -0.0282
H 2.5590 1.1878 1.8839
H -3.6832 2.2384 -3.8794
C 1.5708 -0.2700 -1.3328
C -2.0948 -0.3419 0.6953
N 2.1153 -1.7794 2.1244
H 3.2716 -0.8780 0.5901
H -1.4167 -0.0075 1.4868
H -1.9167 -1.5244 -1.0786
C 1.1823 -0.7724 0.0653
H -2.4723 1.7844 0.3674
H 2.1271 0.6649 -1.2406

Structure: CC(=O)[C@@H]1SCC[C@@H]2C[C@@H](CNc3cnoc3O)CC[C@H]21

19
C4H10N2O2S
N 0.5569 0.5108 -1.1804
H -1.4874 3.0207 -0.5605
O 2.2676 -0.7517 -0.3766
H -1.2434 -0.2688 -1.8988
H -0.7379 -0.8297 0.4113
H -2.0261 2.3700 1.0040
H -0.2316 -2.9557 1.3672
C 1.0710 -0.5334 -0.4492
H 2.3066 -1.0812 2.1511
C -1.3391 2.2270 0.1767
S 1.2140 -1.6346 2.6897
N 0.1216 -1.3058 0.1769
H 1.3806 -2.8696 0.6402
C 0.5905 -2.2947 1.1092
H -0.3133 2.2638 0.5445
O -1.6370 0.9624 -0.3897
H -0.9092 1.4459 -2.2596
H 1.2483 1.0651 -1.6504
C -0.8321 0.6593 -1.5057

Structure: COCNC(=O)NCS

18
C6H10ClF
H 1.5303 -0.9355 0.9254
H -2.4459 -0.1265 0.1177
H 0.7551 -0.0689 -1.8978
H -1.2435 -1.4494 -1.6043
H -0.6980 0.0103 1.8463
C -1.4315 0.1459 -0.1695
H 1.2147 -1.6945 -1.4040
C 0.7576 1.0581 0.6583
H 2.4961 0.0653 -0.1429
C 1.4727 -0.1857 0.1341
F -0.7496 -2.0811 0.2296
H -1.4971 0.9076 -0.9495
C 0.7372 -0.7759 -1.0642
H 1.2690 1.4643 1.5300
C -0.7120 -1.0646 -0.7339
Cl -1.5280 2.1776 1.6147
H 0.7484 1.8376 -0.1080
C -0.6757 0.7153 1.0180

Structure: F[C@@H]1CCC[C@@H](Cl)C1

18
C6H10ClF
F 1.0881 0.8649 2.3676
C 1.3653 -0.2945 0.3292
H 1.2399 -1.2397 0.8610
C 0.8216 -0.4372 -1.0820
H -1.3997 1.2999 1.6328
H 1.0172 0.4691 -1.6549
H -2.4816 0.1171 -0.2976
H -0.8233 -1.7070 -0.6007
C -0.8842 0.5004 1.1017
H -1.0411 -0.4253 1.6600
C 0.5992 0.7867 1.0669
H -1.3171 1.3013 -0.8512
H -1.0257 -0.8197 -2.1062
C -1.4181 0.3506 -0.3206
H 0.7832 1.7618 0.6072
H 2.4275 -0.0564 0.3094
Cl 1.7143 -1.7330 -1.9414
C -0.6654 -0.7391 -1.0815

Structure: F[C@@H]1CCC[C@H](Cl)C1

19
C6H10O3
C -0.8220 -0.4414 3.1644
C -0.4733 -0.4313 0.6807
O -0.0389 -1.1506 -0.3797
O 1.8562 0.7222 -0.8013
H 0.8034 -1.3576 2.0571
C 1.0017 0.6421 -1.6486
C -0.0669 -0.4378 -1.5996
O -0.9597 0.6635 0.5699
H 0.6637 1.0493 -3.7350
H -0.7265 -2.1674 1.8469
H 0.0918 2.2867 -2.6217
H -1.0446 0.0135 -1.7704
H -0.3414 0.5280 3.2723
H -1.8907 -0.2691 3.0587
H -0.6517 -1.0161 4.0722
C 0.9034 1.5841 -2.8160
C -0.2695 -1.1840 1.9626
H 0.1313 -1.1659 -2.3849
H 1.8336 2.1317 -2.9277

Structure: CCC(=O)OCC(C)=O

32
C10H18O2S2
C -1.6646 0.9656 -1.7824
C -1.1412 -0.3878 3.4348
H -2.5084 1.1134 -1.1082
H 2.5613 -1.5799 0.1249
C 2.0016 0.3812 0.8147
H 2.6529 0.3839 1.6908
H -0.3281 -1.6252 -3.5027
H 3.7134 -0.3205 -0.2854
H 0.0148 0.0907 -3.7440
S 2.0667 -0.4199 -1.9189
H -1.4536 -0.1374 0.6230
H 1.9546 1.4050 0.4462
H -1.9122 0.2026 2.9500
C 2.6496 -0.5458 -0.2128
H -2.4563 -0.0068 -3.5872
C 0.6044 -0.0965 1.2425
H -0.8251 1.4797 0.9183
C -0.4210 -0.6378 -3.0548
H -1.2057 -1.4380 3.1625
S 0.4558 0.2341 2.9985
H -1.5642 1.8737 -2.3765
H -1.2035 -0.2767 4.5148
O 1.4309 -0.5705 3.6796
C -0.5813 0.5076 0.4833
C -1.8521 -0.2379 -2.7118
H -2.3401 -1.0579 -2.1799
C 0.2801 -0.5412 -1.7002
H 0.5791 -1.1878 1.1865
O 0.4462 1.6564 3.1950
C -0.3473 0.6919 -1.0137
H 0.3334 1.5304 -1.1580
H 0.0598 -1.4484 -1.1288

Structure: CS(=O)(=O)[C@@H]1CCS[C@@H]2CCC[C@H]2C1